Electron affinities of radicals, calculated (gas phase, 298.15 K, ±0.5 kcal/mol)

| radical | anion | electron affinity (kcal/mol) |
| --- | --- | --- |
| [NH]CCOc1cccc(CO)c1 | [NH-]CCOc1cccc(CO)c1 | 26.5 |
| C=CCC(=O)N(C)C[NH] | C=CCC(=O)N(C)C[NH-] | 37.3 |
| C=C[CH]C(=O)N(C)CN | C=C[CH-]C(=O)N(C)CN | 38.0 |
| [CH2]C(=O)NC1(N(C)C)OCSC1N(C)C | [CH2-]C(=O)NC1(N(C)C)OCSC1N(C)C | 44.0 |
| O=C(O)[C](CC1CO1)c1ccco1 | O=C(O)[C-](CC1CO1)c1ccco1 | 46.2 |
| NCCOc1cccc(C[O])c1 | NCCOc1cccc(C[O-])c1 | 52.5 |
| [O]CCN=CCC=O | O=CCC=NCC[O-] | 55.4 |
| O=C(NC[S])c1cccc(Cc2ccccc2)c1 | O=C(NC[S-])c1cccc(Cc2ccccc2)c1 | 60.4 |
| O=C[CH]C=NCCO | O=C[CH-]C=NCCO | 62.3 |
| N#CN1CCC([S])C1 | N#CN1CCC([S-])C1 | 63.5 |
| NC(=O)[CH]BCc1ccccc1 | NC(=O)[CH-]BCc1ccccc1 | 67.5 |
| CC(=O)[N]C1(N(C)C)OCSC1N(C)C | CC(=O)[N-]C1(N(C)C)OCSC1N(C)C | 71.1 |
| NC(=O)c1csc([S])n1 | NC(=O)c1csc([S-])n1 | 71.3 |
| [NH]C(=O)c1csc(S)n1 | [NH-]C(=O)c1csc(S)n1 | 72.4 |
| [NH]C(=O)c1cccc2ccc(Cl)cc12 | [NH-]C(=O)c1cccc2ccc(Cl)cc12 | 75.1 |
| O=C([N]CS)c1cccc(Cc2ccccc2)c1 | O=C([N-]CS)c1cccc(Cc2ccccc2)c1 | 75.8 |
| [O]C(=O)C(CC1CO1)c1ccco1 | O=C([O-])C(CC1CO1)c1ccco1 | 87.6 |